**Electron affinities of radicals, computed (gas phase, 298.15 K, from a machine-learned potential, ±0.5 kcal/mol)**

{"radical": "C=CC1CCCC([O])C1", "anion": "C=CC1CCCC([O-])C1", "electron_affinity_kcal_per_mol": 47.9}
{"radical": "[CH2]C(=O)c1nc(C(C)C)cs1", "anion": "[CH2-]C(=O)c1nc(C(C)C)cs1", "electron_affinity_kcal_per_mol": 52.9}
{"radical": "CC(C)C[N]C(=O)OCC(C)C", "anion": "CC(C)C[N-]C(=O)OCC(C)C", "electron_affinity_kcal_per_mol": 62.1}
{"radical": "CC(C)(C)c1cccc(S(=O)(=O)[N]CCN)c1", "anion": "CC(C)(C)c1cccc(S(=O)(=O)[N-]CCN)c1", "electron_affinity_kcal_per_mol": 75.7}
{"radical": "[O]C(=O)c1oc(Cc2ccccc2)cc1C=O", "anion": "O=Cc1cc(Cc2ccccc2)oc1C(=O)[O-]", "electron_affinity_kcal_per_mol": 96.1}